## Conformers (computed, isolated molecules, atoms numbered as in the SMILES, hydrogens last, ±0.004 eV)

### O=C(N[C@@H]1CO[C@@H]2CCSC[C@H]12)c1ccc2c(c1)CCCCCC2

conformer: shape | ΔE (eV)
1: O1-C2-N3-C4 3°; C2-N3-C4-C5 -170°; O1-C2-C13-C14 -22° | 0.000
2: O1-C2-N3-C4 1°; C2-N3-C4-C5 -157°; O1-C2-C13-C14 23° | 0.022
3: O1-C2-N3-C4 6°; C2-N3-C4-C5 -169°; O1-C2-C13-C14 -20°; O6 on C7 axial; C4 on C12 equatorial | 0.041
4: O1-C2-N3-C4 4°; C2-N3-C4-C5 -169°; O1-C2-C13-C14 160°; O6 on C7 axial; C4 on C12 equatorial | 0.049
5: O1-C2-N3-C4 3°; C2-N3-C4-C5 -144°; O1-C2-C13-C14 25°; O6 on C7 axial; C4 on C12 equatorial | 0.073

### O=C(N[C@@H]1CO[C@H]2CCSC[C@H]21)c1ccc2c(c1)CCCCCC2

1: O1-C2-N3-C4 0°; C2-N3-C4-C5 63°; O1-C2-C13-C14 -159° | 0.000
2: O1-C2-N3-C4 0°; C2-N3-C4-C5 -172°; O1-C2-C13-C14 21° | 0.004
3: O1-C2-N3-C4 -4°; C2-N3-C4-C5 -81°; O1-C2-C13-C14 154° | 0.085
4: O1-C2-N3-C4 6°; C2-N3-C4-C5 -174°; O1-C2-C13-C14 161° | 0.165
5: O1-C2-N3-C4 -3°; C2-N3-C4-C5 -168°; O1-C2-C13-C14 -159° | 0.203

### c1cc(NC[C@@H]2COCc3[nH]cnc32)nnn1

1: C2-C3-N4-C5 32°; C3-N4-C5-C6 78°; N4-C5-C6-C7 61°; hydrogen bond N4-H···O8 2.27 Å | 0.000
2: C2-C3-N4-C5 -165°; C3-N4-C5-C6 81°; N4-C5-C6-C7 -176°; hydrogen bond N4-H···N13 2.21 Å | 0.020
3: C2-C3-N4-C5 169°; C3-N4-C5-C6 169°; N4-C5-C6-C7 -180°; hydrogen bond N4-H···N13 2.08 Å | 0.021
4: C2-C3-N4-C5 172°; C3-N4-C5-C6 177°; N4-C5-C6-C7 177°; hydrogen bond N4-H···N13 2.14 Å | 0.033
5: C2-C3-N4-C5 -164°; C3-N4-C5-C6 79°; N4-C5-C6-C7 -177° | 0.051

### CP(C)CC(=O)C[SiH3]

1: C1-P2-C4-C5 174°; P2-C4-C5-O6 -99°; C4-C5-C7-Si8 88° | 0.000
2: C1-P2-C4-C5 -59°; P2-C4-C5-O6 81°; C4-C5-C7-Si8 -89° | 0.007
3: C1-P2-C4-C5 -71°; P2-C4-C5-O6 109°; C4-C5-C7-Si8 117° | 0.024
4: C1-P2-C4-C5 -177°; P2-C4-C5-O6 94°; C4-C5-C7-Si8 170° | 0.039

### CC(C)c1nnc(NO)cc1C(N)=O

1: C1-C2-C4-N5 82°; N6-C7-N8-O9 146°; C7-N8-O9-H23 128°; C10-C11-C12-N13 46°; C11-C12-N13-H25 16° | 0.000
2: C1-C2-C4-N5 81°; N6-C7-N8-O9 -147°; C7-N8-O9-H23 -128°; C10-C11-C12-N13 46°; C11-C12-N13-H25 16° | 0.013
3: C1-C2-C4-N5 70°; N6-C7-N8-O9 -146°; C7-N8-O9-H23 -125°; C10-C11-C12-N13 -132°; C11-C12-N13-H25 173° | 0.035
4: C1-C2-C4-N5 -132°; N6-C7-N8-O9 146°; C7-N8-O9-H23 127°; C10-C11-C12-N13 58°; C11-C12-N13-H25 13° | 0.065
5: C1-C2-C4-N5 82°; N6-C7-N8-O9 -11°; C7-N8-O9-H23 5°; C10-C11-C12-N13 49°; C11-C12-N13-H25 176°; hydrogen bond O9-H···N6 1.89 Å | 0.069

### C[Si](C)(C)CSc1ccncc1S(=O)(=O)COc1nn[nH]n1

1: C1-Si2-C5-S6 159°; Si2-C5-S6-C7 -79°; C5-S6-C7-C8 -12°; C11-C12-S13-O14 -154°; C12-S13-C16-O17 65° | 0.000
2: C1-Si2-C5-S6 -61°; Si2-C5-S6-C7 166°; C5-S6-C7-C8 97°; C11-C12-S13-O14 6°; C12-S13-C16-O17 -116° | 0.035
3: C1-Si2-C5-S6 -177°; Si2-C5-S6-C7 166°; C5-S6-C7-C8 96°; C11-C12-S13-O14 6°; C12-S13-C16-O17 -117° | 0.036
4: C1-Si2-C5-S6 67°; Si2-C5-S6-C7 81°; C5-S6-C7-C8 18°; C11-C12-S13-O14 142°; C12-S13-C16-O17 -170° | 0.037
5: C1-Si2-C5-S6 -171°; Si2-C5-S6-C7 -43°; C5-S6-C7-C8 109°; C11-C12-S13-O14 -132°; C12-S13-C16-O17 -61° | 0.041